## Computed heats of reaction (isolated molecules, 298.15 K, machine-learned potential, ±0.7 kcal/mol)

reaction: type, heat of reaction (kcal/mol), Gibbs energy of reaction (kcal/mol)
OCc1ncc(C2CC2)cn1 + C (methane) → CO (methanol) + Cc1ncc(C2CC2)cn1: exchange of groups with methane, 6.4, 3.7
OCc1ncc(C2CC2)cn1 + ClCl (chlorine) → OCc1ncc(C2CC2)c(Cl)n1 + Cl (hydrogen chloride): chlorination of the aromatic ring, -30.8, -30.3
OCc1ncc(Cc2ccccc2)cn1 + ClCl (chlorine) → OCc1ncc(Cc2ccccc2)c(Cl)n1 + Cl (hydrogen chloride): chlorination of the aromatic ring, -31.7, -31.1
OCc1ncc(Cc2ccccc2)cn1 + ClCl (chlorine) → OCc1ncc(C(Cl)c2ccccc2)cn1 + Cl (hydrogen chloride): chlorination of a saturated carbon, -27.1, -26.5
OCc1ncc(Cl)cn1 + ClCl (chlorine) → OCc1ncc(Cl)c(Cl)n1 + Cl (hydrogen chloride): chlorination of the aromatic ring, -28.9, -28.3
OCc1ncc(Cl)cn1 + ClCl (chlorine) → OC(Cl)c1ncc(Cl)cn1 + Cl (hydrogen chloride): chlorination of a saturated carbon, -31.9, -31.0
OCc1ncc(F)cn1 + C (methane) → CO (methanol) + Cc1ncc(F)cn1: exchange of groups with methane, 5.7, 3.2
OCc1ncc(F)cn1 + ClCl (chlorine) → OCc1ncc(F)c(Cl)n1 + Cl (hydrogen chloride): chlorination of the aromatic ring, -28.6, -28.1